Computed effects of one substituent (gas phase, 298.15 K, from a machine-learned potential, ±2 kJ/mol)

Addition of methanol to the carbonyl group with CO:

substituent	molecule	product	reaction enthalpy (kJ/mol)
carboxymethyl	CC(C=O)CCC(=O)O	COC(O)C(C)CCC(=O)O	-61
methylthio	CSCC(C)C=O	COC(O)C(C)CSC	-60
fluoro	CC(C=O)CF	COC(O)C(C)CF	-57
hydroxymethyl	CC(C=O)CCO	COC(O)C(C)CCO	-57
bromo	CC(C=O)CBr	COC(O)C(C)CBr	-54
carbamoyl	CC(C=O)CC(N)=O	COC(O)C(C)CC(N)=O	-54
vinyl	C=CCC(C)C=O	C=CCC(C)C(O)OC	-53
nitro	CC(C=O)C[N+](=O)[O-]	COC(O)C(C)C[N+](=O)[O-]	-52
4-cyanophenyl	CC(C=O)Cc1ccc(C#N)cc1	COC(O)C(C)Cc1ccc(C#N)cc1	-52
hydroxy	CC(C=O)CO	COC(O)C(C)CO	-52
silyl	CC(C=O)C[SiH3]	COC(O)C(C)C[SiH3]	-50
H	CC(C)C=O	COC(O)C(C)C	-49
fluoromethyl	CC(C=O)CCF	COC(O)C(C)CCF	-48
methoxymethyl	COCCC(C)C=O	COCCC(C)C(O)OC	-46
cyanomethyl	CC(C=O)CCC#N	COC(O)C(C)CCC#N	-46

Bond dissociation enthalpy:

substituent	molecule	product	bond dissociation enthalpy (kJ/mol)
tert-butyl	C=CC(C)CC(C)(C)C	C=C[CH]CC(C)(C)C + [CH3]	301
methylthio	C=CC(C)CSC	C=C[CH]CSC + [CH3]	306
methylsulfonyl	C=CC(C)CS(C)(=O)=O	C=C[CH]CS(C)(=O)=O + [CH3]	308
bromo	C=CC(C)CBr	C=C[CH]CBr + [CH3]	309
H	C=CC(C)C	C=C[CH]C + [CH3]	309
carbamoyl	C=CC(C)CC(N)=O	C=C[CH]CC(N)=O + [CH3]	311
isopropyl	C=CC(C)CC(C)C	C=C[CH]CC(C)C + [CH3]	312
formyl	C=CC(C)CC=O	C=C[CH]CC=O + [CH3]	312
trifluoromethyl	C=CC(C)CC(F)(F)F	C=C[CH]CC(F)(F)F + [CH3]	312
dimethylamino	C=CC(C)CN(C)C	C=C[CH]CN(C)C + [CH3]	313
ethyl	C=CC(C)CCC	C=C[CH]CCC + [CH3]	313
carboxy	C=CC(C)CC(=O)O	C=C[CH]CC(=O)O + [CH3]	313
mercapto	C=CC(C)CS	C=C[CH]CS + [CH3]	313
methoxycarbonyl	C=CC(C)CC(=O)OC	C=C[CH]CC(=O)OC + [CH3]	313
acetyl	C=CC(C)CC(C)=O	C=C[CH]CC(C)=O + [CH3]	314
aminomethyl	C=CC(C)CCN	C=C[CH]CCN + [CH3]	314
methyl	C=CC(C)CC	C=C[CH]CC + [CH3]	314
vinyl	C=CCC(C)C=C	C=C[CH]CC=C + [CH3]	314
cyclopropyl	C=CC(C)CC1CC1	C=C[CH]CC1CC1 + [CH3]	314
phenyl	C=CC(C)Cc1ccccc1	C=C[CH]Cc1ccccc1 + [CH3]	315
benzyl	C=CC(C)CCc1ccccc1	C=C[CH]CCc1ccccc1 + [CH3]	316
hydroxymethyl	C=CC(C)CCO	C=C[CH]CCO + [CH3]	316
fluoro	C=CC(C)CF	C=C[CH]CF + [CH3]	316
chloro	C=CC(C)CCl	C=C[CH]CCl + [CH3]	316
methoxy	C=CC(C)COC	C=C[CH]COC + [CH3]	318
ethynyl	C#CCC(C)C=C	C#CC[CH]C=C + [CH3]	318
amino	C=CC(C)CN	C=C[CH]CN + [CH3]	319
acetoxy	C=CC(C)COC(C)=O	C=C[CH]COC(C)=O + [CH3]	319
nitro	C=CC(C)C[N+](=O)[O-]	C=C[CH]C[N+](=O)[O-] + [CH3]	320
cyano	C=CC(C)CC#N	C=C[CH]CC#N + [CH3]	320
acetamido	C=CC(C)CNC(C)=O	C=C[CH]CNC(C)=O + [CH3]	323
hydroxy	C=CC(C)CO	C=C[CH]CO + [CH3]	323

substituent	molecule	product	bond dissociation enthalpy (kJ/mol)
phenyl	O=[N+]([O-])OCC(O)Cc1ccccc1	[O]C(CO[N+](=O)[O-])Cc1ccccc1 + [H]	449
amino	NCC(O)CO[N+](=O)[O-]	NCC([O])CO[N+](=O)[O-] + [H]	451
methoxy	COCC(O)CO[N+](=O)[O-]	COCC([O])CO[N+](=O)[O-] + [H]	452
H	CC(O)CO[N+](=O)[O-]	CC([O])CO[N+](=O)[O-] + [H]	453
aminomethyl	NCCC(O)CO[N+](=O)[O-]	NCCC([O])CO[N+](=O)[O-] + [H]	454
chloro	O=[N+]([O-])OCC(O)CCl	[O]C(CCl)CO[N+](=O)[O-] + [H]	457
methylsulfonyl	CS(=O)(=O)CC(O)CO[N+](=O)[O-]	CS(=O)(=O)CC([O])CO[N+](=O)[O-] + [H]	461